Computed electron affinities of radicals (gas phase, 298.15 K, machine-learned potential, ±2 kJ/mol)

| radical | anion | electron affinity (kJ/mol) |
| --- | --- | --- |
| C#CCCc1cccc(C[NH])c1 | C#CCCc1cccc(C[NH-])c1 | 105.3 |
| [CH2]C(=O)Nc1ccc(Cl)[nH]1 | [CH2-]C(=O)Nc1ccc(Cl)[nH]1 | 211.3 |
| COc1ccc([CH]C(=O)N=[N+]=[N-])cc1 | COc1ccc([CH-]C(=O)N=[N+]=[N-])cc1 | 221.7 |
| CC(=O)NC1=CC=C(Cl)[N]1 | CC(=O)Nc1ccc(Cl)[n-]1 | 230.7 |
| CC(=O)[N]c1ccc(Cl)[nH]1 | CC(=O)[N-]c1ccc(Cl)[nH]1 | 234.5 |
| [C]#CCCc1cccc(CN)c1 | [C-]#CCCc1cccc(CN)c1 | 315.0 |
| [C]#CCCCC(Cl)c1ccco1 | [C-]#CCCCC(Cl)c1ccco1 | 317.7 |
| [C]#Cc1cccnc1Cl | [C-]#Cc1cccnc1Cl | 343.7 |